Calculated reaction enthalpies from bond strengths (gas phase, 298.15 K, bond dissociation enthalpies in kJ/mol, from a machine-learned potential, ±2 kJ/mol)

CC(=O)NCOCC=O + OO -> CC(=O)NCOO + O=CCO
Broken: O-C in CC(=O)NCOCC=O 331, O-O in OO 210
Formed: O-O in CC(=O)NCOO 190, C-O in O=CCO 369
ΔH = 541 - 559 = -18 kJ/mol